**Reaction energies (calculated, gas phase, 298.15 K, ±0.6 kcal/mol)**

reaction: type | reaction enthalpy (kcal/mol)
- CC(O)(C#N)C[N+](=O)[O-] + 3 [H][H] = CC(O)(C#N)CN + 2 O: reduction of the nitro group with hydrogen | -109.6